# Calculated bond lengths and angles (isolated molecules, atoms numbered as in the SMILES, hydrogens last)

## O=Cc1cc2ccc(F)cc2o1

| bond | length (Å) |
| --- | --- |
| O1=C2 | 1.211 |
| C2-C3 | 1.460 |
| C3:C4 | 1.358 |
| C4:C5 | 1.433 |
| C5:C6 | 1.401 |
| C6:C7 | 1.382 |
| C7:C8 | 1.399 |
| C8-F9 | 1.341 |
| C8:C10 | 1.378 |
| C10:C11 | 1.388 |
| C11:O12 | 1.355 |
| O12:C3 | 1.377 |
| C11:C5 | 1.400 |
| C2-H13 | 1.101 |
| C4-H14 | 1.076 |
| C6-H15 | 1.080 |
| C7-H16 | 1.079 |
| C10-H17 | 1.078 |

| angle | value (degrees) |
| --- | --- |
| O1-C2-C3 | 122.9 |
| C2-C3-C4 | 131.9 |
| C2-C3-O12 | 116.1 |
| C4-C3-O12 | 112.0 |
| C3-C4-C5 | 105.9 |
| C4-C5-C6 | 135.5 |
| C4-C5-C11 | 105.5 |
| C6-C5-C11 | 119.1 |
| C5-C6-C7 | 118.5 |
| C6-C7-C8 | 119.8 |
| C7-C8-F9 | 117.7 |
| C7-C8-C10 | 124.0 |
| F9-C8-C10 | 118.3 |
| C8-C10-C11 | 114.7 |

## Fc1ccc(Cc2ccccc2)nc1

| bond | length (Å) |
| --- | --- |
| F1-C2 | 1.341 |
| C2:C3 | 1.381 |
| C3:C4 | 1.386 |
| C4:C5 | 1.396 |
| C5-C6 | 1.507 |
| C6-C7 | 1.511 |
| C7:C8 | 1.392 |
| C8:C9 | 1.392 |
| C9:C10 | 1.389 |
| C10:C11 | 1.392 |
| C11:C12 | 1.389 |
| C5:N13 | 1.337 |
| N13:C14 | 1.335 |
| C14:C2 | 1.382 |
| C12:C7 | 1.396 |
| C3-H15 | 1.080 |
| C4-H16 | 1.081 |
| C6-H17 | 1.089 |
| C6-H18 | 1.090 |
| C8-H19 | 1.083 |
| C9-H20 | 1.081 |
| C10-H21 | 1.081 |
| C11-H22 | 1.081 |
| C12-H23 | 1.082 |
| C14-H24 | 1.082 |

| angle | value (degrees) |
| --- | --- |
| F1-C2-C3 | 119.9 |
| F1-C2-C14 | 119.4 |
| C3-C2-C14 | 120.7 |
| C2-C3-C4 | 117.0 |
| C3-C4-C5 | 119.6 |
| C4-C5-C6 | 120.9 |
| C4-C5-N13 | 122.3 |
| C6-C5-N13 | 116.8 |
| C5-C6-C7 | 111.0 |
| C6-C7-C8 | 121.0 |
| C6-C7-C12 | 120.1 |
| C8-C7-C12 | 118.9 |
| C7-C8-C9 | 120.7 |
| C8-C9-C10 | 120.0 |

## C#CCC[C@H](C=O)c1ccc(F)cc1

| bond | length (Å) |
| --- | --- |
| C1#C2 | 1.206 |
| C2-C3 | 1.462 |
| C3-C4 | 1.530 |
| C4-C5 | 1.525 |
| C5-C6 | 1.512 |
| C6=O7 | 1.207 |
| C5-C8 | 1.513 |
| C8:C9 | 1.394 |
| C9:C10 | 1.391 |
| C10:C11 | 1.382 |
| C11-F12 | 1.342 |
| C11:C13 | 1.383 |
| C13:C14 | 1.389 |
| C14:C8 | 1.396 |
| C1-H15 | 1.062 |
| C3-H16 | 1.091 |
| C3-H17 | 1.090 |
| C4-H18 | 1.090 |
| C4-H19 | 1.090 |
| C5-H20 | 1.095 |
| C6-H21 | 1.105 |
| C9-H22 | 1.082 |
| C10-H23 | 1.080 |
| C13-H24 | 1.080 |
| C14-H25 | 1.083 |

| angle | value (degrees) |
| --- | --- |
| C1-C2-C3 | 178.4 |
| C2-C3-C4 | 112.6 |
| C3-C4-C5 | 112.5 |
| C4-C5-C6 | 111.7 |
| C4-C5-C8 | 113.0 |
| C6-C5-C8 | 108.7 |
| C5-C6-O7 | 124.5 |
| C5-C8-C9 | 121.1 |
| C5-C8-C14 | 120.1 |
| C9-C8-C14 | 118.8 |
| C8-C9-C10 | 121.0 |
| C9-C10-C11 | 118.4 |
| C10-C11-F12 | 118.9 |
| C10-C11-C13 | 122.3 |

## C[Si](C)(C)[C@H]1CCC[C@H](OC(=O)[C@]23OCN[C@H]2CCCCS3)C1

| bond | length (Å) |
| --- | --- |
| C1-Si2 | 1.872 |
| Si2-C3 | 1.870 |
| Si2-C4 | 1.869 |
| Si2-C5 | 1.882 |
| C5-C6 | 1.534 |
| C6-C7 | 1.527 |
| C7-C8 | 1.525 |
| C8-C9 | 1.516 |
| C9-O10 | 1.453 |
| O10-C11 | 1.333 |
| C11=O12 | 1.204 |
| C11-C13 | 1.530 |
| C13-O14 | 1.402 |
| O14-C15 | 1.434 |
| C15-N16 | 1.451 |
| N16-C17 | 1.470 |
| C17-C18 | 1.523 |
| C18-C19 | 1.532 |
| C19-C20 | 1.526 |
| C20-C21 | 1.519 |
| C21-S22 | 1.808 |
| C9-C23 | 1.522 |
| C23-C5 | 1.533 |
| C17-C13 | 1.551 |
| S22-C13 | 1.819 |
| C1-H24 | 1.091 |
| C1-H25 | 1.091 |
| C1-H26 | 1.091 |
| C3-H27 | 1.091 |
| C3-H28 | 1.091 |
| C3-H29 | 1.091 |
| C4-H30 | 1.091 |
| C4-H31 | 1.091 |
| C4-H32 | 1.091 |
| C5-H33 | 1.099 |
| C6-H34 | 1.096 |
| C6-H35 | 1.092 |
| C7-H36 | 1.092 |
| C7-H37 | 1.091 |
| C8-H38 | 1.093 |
| C8-H39 | 1.091 |
| C9-H40 | 1.089 |
| C15-H41 | 1.088 |
| C15-H42 | 1.089 |
| N16-H43 | 1.011 |
| C17-H44 | 1.091 |
| C18-H45 | 1.092 |
| C18-H46 | 1.091 |
| C19-H47 | 1.091 |
| C19-H48 | 1.091 |
| C20-H49 | 1.093 |
| C20-H50 | 1.094 |
| C21-H51 | 1.091 |
| C21-H52 | 1.088 |
| C23-H53 | 1.095 |
| C23-H54 | 1.091 |

| angle | value (degrees) |
| --- | --- |
| C1-Si2-C3 | 109.4 |
| C1-Si2-C4 | 109.6 |
| C1-Si2-C5 | 110.0 |
| C3-Si2-C4 | 109.5 |
| C3-Si2-C5 | 109.3 |
| C4-Si2-C5 | 109.1 |
| Si2-C5-C6 | 113.3 |
| Si2-C5-C23 | 112.0 |
| C6-C5-C23 | 109.9 |
| C5-C6-C7 | 111.5 |
| C6-C7-C8 | 111.1 |
| C7-C8-C9 | 111.9 |
| C8-C9-O10 | 106.0 |
| C8-C9-C23 | 112.2 |

## C[Si](C)(C)[C@H]1CCC[C@H](OC(=O)[C@@]23OCN[C@H]2CCCCS3)C1

| bond | length (Å) |
| --- | --- |
| C1-Si2 | 1.869 |
| Si2-C3 | 1.871 |
| Si2-C4 | 1.870 |
| Si2-C5 | 1.884 |
| C5-C6 | 1.534 |
| C6-C7 | 1.526 |
| C7-C8 | 1.525 |
| C8-C9 | 1.520 |
| C9-O10 | 1.454 |
| O10-C11 | 1.343 |
| C11=O12 | 1.201 |
| C11-C13 | 1.537 |
| C13-O14 | 1.420 |
| O14-C15 | 1.455 |
| C15-N16 | 1.435 |
| N16-C17 | 1.459 |
| C17-C18 | 1.510 |
| C18-C19 | 1.529 |
| C19-C20 | 1.531 |
| C20-C21 | 1.531 |
| C21-S22 | 1.820 |
| C9-C23 | 1.519 |
| C23-C5 | 1.534 |
| C17-C13 | 1.550 |
| S22-C13 | 1.809 |
| C1-H24 | 1.091 |
| C1-H25 | 1.091 |
| C1-H26 | 1.091 |
| C3-H27 | 1.091 |
| C3-H28 | 1.091 |
| C3-H29 | 1.091 |
| C4-H30 | 1.091 |
| C4-H31 | 1.092 |
| C4-H32 | 1.091 |
| C5-H33 | 1.100 |
| C6-H34 | 1.096 |
| C6-H35 | 1.092 |
| C7-H36 | 1.091 |
| C7-H37 | 1.093 |
| C8-H38 | 1.094 |
| C8-H39 | 1.089 |
| C9-H40 | 1.089 |
| C15-H41 | 1.090 |
| C15-H42 | 1.086 |
| N16-H43 | 1.014 |
| C17-H44 | 1.094 |
| C18-H45 | 1.092 |
| C18-H46 | 1.091 |
| C19-H47 | 1.091 |
| C19-H48 | 1.093 |
| C20-H49 | 1.092 |
| C20-H50 | 1.092 |
| C21-H51 | 1.091 |
| C21-H52 | 1.088 |
| C23-H53 | 1.095 |
| C23-H54 | 1.092 |

| angle | value (degrees) |
| --- | --- |
| C1-Si2-C3 | 109.7 |
| C1-Si2-C4 | 109.5 |
| C1-Si2-C5 | 109.1 |
| C3-Si2-C4 | 109.7 |
| C3-Si2-C5 | 110.0 |
| C4-Si2-C5 | 108.8 |
| Si2-C5-C6 | 113.4 |
| Si2-C5-C23 | 112.4 |
| C6-C5-C23 | 109.7 |
| C5-C6-C7 | 111.5 |
| C6-C7-C8 | 111.5 |
| C7-C8-C9 | 112.5 |
| C8-C9-O10 | 110.9 |
| C8-C9-C23 | 112.0 |

## C#C/C=C\C[C@H]1CO1

| bond | length (Å) |
| --- | --- |
| C1#C2 | 1.208 |
| C2-C3 | 1.427 |
| C3=C4 | 1.341 |
| C4-C5 | 1.495 |
| C5-C6 | 1.504 |
| C6-C7 | 1.460 |
| C7-O8 | 1.432 |
| O8-C6 | 1.431 |
| C1-H9 | 1.061 |
| C3-H10 | 1.082 |
| C4-H11 | 1.083 |
| C5-H12 | 1.090 |
| C5-H13 | 1.092 |
| C6-H14 | 1.085 |
| C7-H15 | 1.082 |
| C7-H16 | 1.083 |

| angle | value (degrees) |
| --- | --- |
| C1-C2-C3 | 178.7 |
| C2-C3-C4 | 123.9 |
| C3-C4-C5 | 125.1 |
| C4-C5-C6 | 110.9 |
| C5-C6-C7 | 121.6 |
| C5-C6-O8 | 115.5 |
| C7-C6-O8 | 59.4 |
| C6-C7-O8 | 59.3 |
| C7-O8-C6 | 61.3 |